Computed heats of reaction (gas phase, 298.15 K, ±3 kJ/mol)

reaction	type	heat of reaction (kJ/mol)	ΔG (kJ/mol)
CC(=O)NCC(=O)O + CC(C)(C)CO -> CC(=O)NCC(=O)OCC(C)(C)C + water, O	reverse of the hydrolysis of the C(=O)-O bond	-22	-15
acetic acid, CC(=O)O + CC(C)(C)COC(=O)CN -> CC(=O)NCC(=O)OCC(C)(C)C + water, O	reverse of the hydrolysis of the C(=O)-N bond	-24	-17
CC(C)(C)COC(=O)CNC(=O)CCl + hydrogen chloride, Cl -> CC(=O)NCC(=O)OCC(C)(C)C + chlorine, ClCl	reverse of the chlorination of a saturated carbon	111	105
CC(=O)NCC(=O)OCC(C)(C)CCl + hydrogen chloride, Cl -> CC(=O)NCC(=O)OCC(C)(C)C + chlorine, ClCl	reverse of the chlorination of a saturated carbon	121	112
COC(=O)CC(=O)OC(Cl)Cc1ccccc1 + hydrogen chloride, Cl -> COC(=O)CC(=O)OCCc1ccccc1 + chlorine, ClCl	reverse of the chlorination of a saturated carbon	123	121
COC(=O)CC(=O)OCCc1cccc([N+](=O)[O-])c1 + water, O -> COC(=O)CC(=O)OCCc1ccccc1 + nitric acid, O[N+](=O)[O-]	reverse of the nitration of the aromatic ring with nitric acid	129	121
COC(=O)CC(=O)O + (2-hydroxyethyl)benzene, OCCc1ccccc1 -> COC(=O)CC(=O)OCCc1ccccc1 + water, O	reverse of the hydrolysis of the C(=O)-O bond	-20	-11
O=C(CC(=O)OCCc1ccccc1)OCCl + hydrogen chloride, Cl -> COC(=O)CC(=O)OCCc1ccccc1 + chlorine, ClCl	reverse of the chlorination of a saturated carbon	117	112
C#CC1COC(=O)C1Cl + hydrogen chloride, Cl -> C#CC1COC(=O)C1 + chlorine, ClCl	reverse of the chlorination of a saturated carbon	103	100
C#CC1(Cl)COC(=O)C1 + hydrogen chloride, Cl -> C#CC1COC(=O)C1 + chlorine, ClCl	reverse of the chlorination of a saturated carbon	111	108
acetylene, C#C + CC1COC(=O)C1 -> C#CC1COC(=O)C1 + methane, C	reverse of the exchange of groups with methane	-22	-22
C=CC1COC(=O)C1 -> C#CC1COC(=O)C1 + hydrogen, [H][H]	reverse of the hydrogenation of the C#C bond to C=C	174	137